Conformers (computed, gas phase, atoms numbered as in the SMILES, hydrogens last, from a machine-learned potential, ±0.1 kcal/mol)

Nc1[nH]nnc1C(=O)N[C@@H]1CC[C@H]2O[C@@H]12

conformer: shape | energy above the lowest (kcal/mol)
1: H16-N1-C2-N3 -42°; N5-C6-C7-O8 178°; C6-C7-N9-C10 177°; C7-N9-C10-C11 -86°; hydrogen bond N1-H···O8 2.18 Å | 0.00
2: H16-N1-C2-N3 -173°; N5-C6-C7-O8 180°; C6-C7-N9-C10 -178°; C7-N9-C10-C11 58°; hydrogen bond N1-H···O8 2.18 Å | 0.69
3: H16-N1-C2-N3 -172°; N5-C6-C7-O8 180°; C6-C7-N9-C10 -8°; C7-N9-C10-C11 -78°; hydrogen bond N1-H···O8 2.04 Å | 4.37
4: H16-N1-C2-N3 -36°; N5-C6-C7-O8 172°; C6-C7-N9-C10 -2°; C7-N9-C10-C11 -160°; hydrogen bond N1-H···O8 2.05 Å | 4.38

CS(=O)(=O)[C@@H]1CC[C@@H]2C[C@@H](S(C)(=O)=O)[C@@](O)(Cl)C[C@@H]2C1

1: C1-S2-C5-C6 -180°; C9-C10-S11-C12 48°; C10-C15-O16-H36 46°; hydrogen bond O16-H···O13 1.85 Å | 0.00
2: C1-S2-C5-C6 57°; C9-C10-S11-C12 47°; C10-C15-O16-H36 47°; hydrogen bond O16-H···O13 1.85 Å | 0.42
3: C1-S2-C5-C6 -62°; C9-C10-S11-C12 53°; C10-C15-O16-H36 41°; hydrogen bond O16-H···O14 1.81 Å | 1.63
4: C1-S2-C5-C6 58°; C9-C10-S11-C12 -83°; C10-C15-O16-H36 54°; hydrogen bond O16-H···O14 1.88 Å | 2.80
5: C1-S2-C5-C6 -68°; C9-C10-S11-C12 54°; C10-C15-O16-H36 53°; hydrogen bond O16-H···O14 2.02 Å | 3.25